Conformers, calculated (gas phase, atoms numbered as in the SMILES, hydrogens last, from a machine-learned potential, ±0.1 kcal/mol)

Br[C@@H]1NCS[C@@H]2NCC[C@@H]12:

{"conformer": "1", "shape": "Br1 on C2 equatorial; N7 on C6 equatorial; C9 on C10 equatorial", "delta_e_kcal_per_mol": 0.00}
{"conformer": "2", "shape": "differs in other angles", "delta_e_kcal_per_mol": 1.70}
{"conformer": "3", "shape": "Br1 on C2 equatorial; N7 on C6 equatorial; C9 on C10 equatorial", "delta_e_kcal_per_mol": 2.63}

Br[C@@H]1NCS[C@@H]2NCC[C@H]12:

{"conformer": "1", "shape": "Br1 on C2 equatorial; N7 on C6 equatorial; C9 on C10 axial", "delta_e_kcal_per_mol": 0.00}
{"conformer": "2", "shape": "differs in other angles", "delta_e_kcal_per_mol": 0.28}
{"conformer": "3", "shape": "Br1 on C2 equatorial; N7 on C6 equatorial; C9 on C10 axial", "delta_e_kcal_per_mol": 1.54}
{"conformer": "4", "shape": "differs in other angles", "delta_e_kcal_per_mol": 2.01}
{"conformer": "5", "shape": "differs in other angles", "delta_e_kcal_per_mol": 3.12}

Br[C@@H]1NCS[C@H]2NCC[C@@H]12:

{"conformer": "1", "shape": "Br1 on C2 axial; N7 on C6 equatorial; C9 on C10 axial", "delta_e_kcal_per_mol": 0.00}
{"conformer": "2", "shape": "differs in other angles", "delta_e_kcal_per_mol": 1.87}
{"conformer": "3", "shape": "differs in other angles", "delta_e_kcal_per_mol": 3.15}
{"conformer": "4", "shape": "differs in other angles", "delta_e_kcal_per_mol": 3.63}

Br[C@@H]1NCS[C@H]2NCC[C@H]12:

{"conformer": "1", "shape": "Br1 on C2 axial; N7 on C6 equatorial; C9 on C10 equatorial", "delta_e_kcal_per_mol": 0.00}
{"conformer": "2", "shape": "Br1 on C2 axial; N7 on C6 equatorial; C9 on C10 equatorial", "delta_e_kcal_per_mol": 2.99}

BrCCOc1c[nH]nn1:

{"conformer": "1", "shape": "Br1-C2-C3-O4 174°; C2-C3-O4-C5 79°; C3-O4-C5-C6 177°", "delta_e_kcal_per_mol": 0.00}
{"conformer": "2", "shape": "Br1-C2-C3-O4 -62°; C2-C3-O4-C5 -73°; C3-O4-C5-C6 178°", "delta_e_kcal_per_mol": 0.22}
{"conformer": "3", "shape": "Br1-C2-C3-O4 -179°; C2-C3-O4-C5 180°; C3-O4-C5-C6 180°", "delta_e_kcal_per_mol": 0.62}
{"conformer": "4", "shape": "Br1-C2-C3-O4 68°; C2-C3-O4-C5 -179°; C3-O4-C5-C6 179°", "delta_e_kcal_per_mol": 0.66}
{"conformer": "5", "shape": "Br1-C2-C3-O4 -180°; C2-C3-O4-C5 180°; C3-O4-C5-C6 0°", "delta_e_kcal_per_mol": 2.36}

BrCONc1nnc[nH]1:

{"conformer": "1", "shape": "Br1-C2-O3-N4 -78°; C2-O3-N4-C5 129°; O3-N4-C5-N6 119°", "delta_e_kcal_per_mol": 0.00}
{"conformer": "2", "shape": "Br1-C2-O3-N4 74°; C2-O3-N4-C5 157°; O3-N4-C5-N6 129°", "delta_e_kcal_per_mol": 2.52}
{"conformer": "3", "shape": "Br1-C2-O3-N4 -167°; C2-O3-N4-C5 134°; O3-N4-C5-N6 147°", "delta_e_kcal_per_mol": 6.06}
{"conformer": "4", "shape": "Br1-C2-O3-N4 76°; C2-O3-N4-C5 100°; O3-N4-C5-N6 -24°", "delta_e_kcal_per_mol": 6.43}